Bond strengths (calculated, gas phase, 298.15 K, machine-learned potential, ±2 kJ/mol):

CC(C)(S)C[N+](=O)[O-]

bond  radicals formed                  bond dissociation enthalpy (kJ/mol)
C-N   [CH2]C(C)(C)S + O=[N+][O-]       249.9
C-S   C[C](C)C[N+](=O)[O-] + [SH]      295.6
C-C   [CH3] + C[C](S)C[N+](=O)[O-]     343.4
C-C   C[C](C)S + [CH2][N+](=O)[O-]     347.8
S-H   CC(C)([S])C[N+](=O)[O-] + [H]    369.1
C-H   CC(C)(S)[CH][N+](=O)[O-] + [H]   402.8
C-H   [CH2]C(C)(S)C[N+](=O)[O-] + [H]  426.7

CC(C)(S)Cc1ccccc1

bond  radicals formed              bond dissociation enthalpy (kJ/mol)
C-C   C[C](C)S + [CH2]c1ccccc1     299.9
C-S   C[C](C)Cc1ccccc1 + [SH]      306.7
C-C   [CH3] + C[C](S)Cc1ccccc1     348.4
S-H   CC(C)([S])Cc1ccccc1 + [H]    369.4
C-H   CC(C)(S)[CH]c1ccccc1 + [H]   389.1
C-H   [CH2]C(C)(S)Cc1ccccc1 + [H]  421.8
C-C   [CH2]C(C)(C)S + [c]1ccccc1   427.9
C-H   CC(C)(S)Cc1[c]cccc1 + [H]    469.6
C-H   CC(C)(S)Cc1c[c]ccc1 + [H]    470.8
C-H   CC(C)(S)Cc1cc[c]cc1 + [H]    472.2

CC(C)C(C)(C)CC1CC1

bond  radicals formed               bond dissociation enthalpy (kJ/mol)
C-C   C[C](C)C(C)C + [CH2]C1CC1     341.9
C-C   C[CH]C + C[C](C)CC1CC1        343.0
C-C   C[C](CC1CC1)C(C)C + [CH3]     357.7
C-C   [CH3] + C[CH]C(C)(C)CC1CC1    359.7
C-H   C[C](C)C(C)(C)CC1CC1 + [H]    401.9
C-H   CC(C)C(C)(C)[CH]C1CC1 + [H]   403.3
C-C   [CH2]C(C)(C)C(C)C + [CH]1CC1  408.2
C-H   [CH2]C(C)C(C)(C)CC1CC1 + [H]  422.2
C-H   [CH2]C(C)(CC1CC1)C(C)C + [H]  423.8
C-H   CC(C)C(C)(C)C[C]1CC1 + [H]    440.2
C-H   CC(C)C(C)(C)CC1[CH]C1 + [H]   454.7